Enthalpies of isomers, calculated (isolated molecules, 298.15 K)

C6H13NO2S (±0.2 kcal/mol)

isomer: ΔH relative to the lowest isomer listed (kcal/mol)
- CN(C)/C=C/[C@H](O)[S@@](C)=O: 0.0
- CN(C)/C=C/[C@H](O)[S@](C)=O: 0.8
- CN(C)/C=C\[C@H](O)[S@](C)=O: 3.6
- CN(C)/C=C\[C@H](O)[S@@](C)=O: 4.3

C5H11NO3S (±0.2 kcal/mol)

- CO/C(C)=N/CS(C)(=O)=O: 0.0
- CO/C(C)=N\CS(C)(=O)=O: 4.5

C5H8N2O2 (±0.19 kcal/mol)

- N/C=N\C(=O)C[C@H]1CO1: 0.0
- N/C=N/C(=O)C[C@H]1CO1: 1.1

C14H28ClN5O3 (±0.3 kcal/mol)

- CC(=O)NCC(C)(C)[C@]12OC[C@H]1C[C@@](O)(Cl)[C@H](NN)N2[C@H](C)N: 0.0
- CC(=O)NCC(C)(C)[C@]12OC[C@H]1C[C@](O)(Cl)[C@@H](NN)N2[C@H](C)N: 4.9
- CC(=O)NCC(C)(C)[C@]12OC[C@H]1C[C@@](O)(Cl)[C@@H](NN)N2[C@H](C)N: 5.0
- CC(=O)NCC(C)(C)[C@]12OC[C@H]1C[C@](O)(Cl)[C@@H](NN)N2[C@@H](C)N: 6.3

C12H19N3OS2 (±0.8 kcal/mol)

- CSC1(N(C)C(=O)Nc2cnsc2C)CCCC1: 0.0
- CS[C@H](C(=O)c1ncns1)[C@H]1CC[C@H](C)CNC1: 13.5
- c1nsc2c1N[C@H](S[C@@H]1NCCCO1)CCCC2: 25.8

C8H12NOP (±0.5 kcal/mol)

- CP(C)/C=C/C(=O)CCC#N: 0.0
- CP(C)CC(=O)/C=C/CC#N: 0.3
- CP(C)[C@H](C=O)/C=C/CC#N: 7.1
- CP(C)C/N=C/c1ccco1: 9.8
- C=C[C@H](O/C=C\C#N)P(C)C: 23.7
- C#CC[C@](O)(C#N)CP(C)C: 29.8